**Computed conformers (gas phase, atoms numbered as in the SMILES, hydrogens last, ±0.004 eV)**

CO/C=C/OCCC(C)=O:

conformer,shape,ΔE (eV)
1,C1-O2-C3-C4 0°; C3-C4-O5-C6 0°; C4-O5-C6-C7 -180°; O5-C6-C7-C8 180°; C6-C7-C8-C9 180°,0.000
2,C1-O2-C3-C4 -2°; C3-C4-O5-C6 -131°; C4-O5-C6-C7 -166°; O5-C6-C7-C8 70°; C6-C7-C8-C9 -145°,0.019
3,C1-O2-C3-C4 1°; C3-C4-O5-C6 -1°; C4-O5-C6-C7 -179°; O5-C6-C7-C8 58°; C6-C7-C8-C9 40°,0.030
4,C1-O2-C3-C4 -3°; C3-C4-O5-C6 -136°; C4-O5-C6-C7 -176°; O5-C6-C7-C8 177°; C6-C7-C8-C9 174°,0.032

CO/C=C\OCCC(C)=O:

conformer,shape,ΔE (eV)
1,C1-O2-C3-C4 -13°; C3-C4-O5-C6 132°; C4-O5-C6-C7 177°; O5-C6-C7-C8 68°; C6-C7-C8-C9 -154°,0.000
2,C1-O2-C3-C4 145°; C3-C4-O5-C6 0°; C4-O5-C6-C7 78°; O5-C6-C7-C8 -177°; C6-C7-C8-C9 174°,0.026
3,C1-O2-C3-C4 -4°; C3-C4-O5-C6 142°; C4-O5-C6-C7 -72°; O5-C6-C7-C8 79°; C6-C7-C8-C9 -135°,0.035
4,C1-O2-C3-C4 168°; C3-C4-O5-C6 169°; C4-O5-C6-C7 177°; O5-C6-C7-C8 -180°; C6-C7-C8-C9 179°,0.045
5,C1-O2-C3-C4 153°; C3-C4-O5-C6 -7°; C4-O5-C6-C7 -179°; O5-C6-C7-C8 -178°; C6-C7-C8-C9 176°,0.047

CNc1cc(C)cc(CSC2CCCC2)c1:

conformer,shape,ΔE (eV)
1,C1-N2-C3-C4 166°; C7-C8-C9-S10 120°; C8-C9-S10-C11 -54°; C9-S10-C11-C12 -66°,0.000
2,C1-N2-C3-C4 165°; C7-C8-C9-S10 -116°; C8-C9-S10-C11 54°; C9-S10-C11-C12 69°,0.003
3,C1-N2-C3-C4 -18°; C7-C8-C9-S10 -68°; C8-C9-S10-C11 -54°; C9-S10-C11-C12 -67°,0.005
4,C1-N2-C3-C4 -18°; C7-C8-C9-S10 112°; C8-C9-S10-C11 -58°; C9-S10-C11-C12 -69°,0.014
5,C1-N2-C3-C4 19°; C7-C8-C9-S10 121°; C8-C9-S10-C11 -57°; C9-S10-C11-C12 178°,0.015